## Enthalpies of homolysis (calculated, gas phase, 298.15 K, ±2 kJ/mol)

### C=CC(NC=CCF)C(C)=O

bond	radicals formed	enthalpy of homolysis (kJ/mol)
C-C	[CH]=C + CC(=O)[CH]NC=CCF	326
C-N	C=C[CH]C(C)=O + [NH]C=CCF	227
C-N	C=CC([NH])C(C)=O + [CH]=CCF	433
C-C	[CH]=CNC(C=C)C(C)=O + [CH2]F	438
C-F	[CH2]C=CNC(C=C)C(C)=O + [F]	405
C-C	C=C[CH]NC=CCF + C[C]=O	262
C-C	C=CC([C]=O)NC=CCF + [CH3]	364
C-H	[CH]=CC(NC=CCF)C(C)=O + [H]	466
C-H	C=[C]C(NC=CCF)C(C)=O + [H]	460
C-H	C=C[C](NC=CCF)C(C)=O + [H]	310
N-H	C=CC([N]C=CCF)C(C)=O + [H]	370
C-H	C=CC(N[C]=CCF)C(C)=O + [H]	452
C-H	C=CC(NC=[C]CF)C(C)=O + [H]	466
C-H	C=CC(NC=C[CH]F)C(C)=O + [H]	354
C-H	[CH2]C(=O)C(C=C)NC=CCF + [H]	401

### COC(=O)N(B(O)O)S(=O)(=O)c1nnn[nH]1

bond	radicals formed	enthalpy of homolysis (kJ/mol)
C-O	[CH3] + [O]C(=O)N(B(O)O)S(=O)(=O)c1nnn[nH]1	382
C-O	C[O] + O=[C]N(B(O)O)S(=O)(=O)c1nnn[nH]1	420
C-N	CO[C]=O + O=S(=O)([N]B(O)O)c1nnn[nH]1	428
B-N	COC(=O)[N]S(=O)(=O)c1nnn[nH]1 + O[B]O	552
B-O	COC(=O)N([B]O)S(=O)(=O)c1nnn[nH]1 + [OH]	623
N-S	COC(=O)[N]B(O)O + O=[S](=O)c1nnn[nH]1	345
C-S	COC(=O)N(B(O)O)[S](=O)=O + [c]1nnn[nH]1	361
C-H	[CH2]OC(=O)N(B(O)O)S(=O)(=O)c1nnn[nH]1 + [H]	423
O-H	COC(=O)N(B([O])O)S(=O)(=O)c1nnn[nH]1 + [H]	503
N-H	COC(=O)N(B(O)O)S(=O)(=O)C1=NN=N[N]1 + [H]	483

### C=C(C)C=C=CCCCl

bond	radicals formed	enthalpy of homolysis (kJ/mol)
C-C	C=[C]C=C=CCCCl + [CH3]	427
C-C	C=[C]C + [CH]=C=CCCCl	387
C-C	[CH]=C=CC(=C)C + [CH2]CCl	306
C-C	[CH2]C=C=CC(=C)C + [CH2]Cl	318
C-Cl	[CH2]CC=C=CC(=C)C + [Cl]	355
C-H	[CH]=C(C)C=C=CCCCl + [H]	471
C-H	[CH2]C(=C)C=C=CCCCl + [H]	377
C-H	C=C(C)[C]=C=CCCCl + [H]	365
C-H	C=C(C)C=C=[C]CCCl + [H]	343
C-H	C=C(C)C=C=C[CH]CCl + [H]	360
C-H	C=C(C)C=C=CC[CH]Cl + [H]	409

### FC(F)(F)CC=NCCc1ccccc1

bond	radicals formed	enthalpy of homolysis (kJ/mol)
C-F	[F] + F[C](F)CC=NCCc1ccccc1	533
C-C	F[C](F)F + [CH2]C=NCCc1ccccc1	373
C-C	[CH2]C(F)(F)F + [CH]=NCCc1ccccc1	389
C-N	[N]=CCC(F)(F)F + [CH2]Cc1ccccc1	329
C-C	[CH2]N=CCC(F)(F)F + [CH2]c1ccccc1	282
C-C	[CH2]CN=CCC(F)(F)F + [c]1ccccc1	438
C-H	FC(F)(F)[CH]C=NCCc1ccccc1 + [H]	386
C-H	FC(F)(F)C[C]=NCCc1ccccc1 + [H]	413
C-H	FC(F)(F)CC=N[CH]Cc1ccccc1 + [H]	364
C-H	FC(F)(F)CC=NC[CH]c1ccccc1 + [H]	379
C-H	FC(F)(F)CC=NCCc1[c]cccc1 + [H]	470
C-H	FC(F)(F)CC=NCCc1c[c]ccc1 + [H]	471
C-H	FC(F)(F)CC=NCCc1cc[c]cc1 + [H]	473